## Heats of reaction, calculated (isolated molecules, 298.15 K, machine-learned potential, ±0.6 kcal/mol)

reaction	heat of reaction (kcal/mol)	Gibbs energy of reaction (kcal/mol)
COC(=O)CC(O)CCl + ClCl ⇌ COC(=O)CC(O)C(Cl)Cl + Cl	-26.1	-25.3
COC(=O)CC(O)CCl + ClCl ⇌ COC(=O)CC(O)(Cl)CCl + Cl	-32.7	-31.5
COC(=O)CC(O)CF ⇌ COC(=O)CC=CF + O	12.9	1.0
COC(=O)CC(O)CF + ClCl ⇌ COC(=O)CC(O)C(F)Cl + Cl	-30.2	-29.4
COC(=O)CC(O)CNC(C)=O + ClCl ⇌ COC(=O)CC(O)C(Cl)NC(C)=O + Cl	-28.4	-28.8
COC(=O)CC(O)CNC(C)=O + C ⇌ CCC(O)CNC(C)=O + COC=O	11.6	8.7